Calculated proton affinities (isolated molecules, 298.15 K, ±0.5 kcal/mol):

N#Cc1cc(C2CC2)oc1F:

| ion formed | atom | proton affinity (kcal/mol) |
| --- | --- | --- |
| [NH+]#Cc1cc(C2CC2)oc1F | N | 193.9 |

c1nc2c([nH]1)COCC2:

| ion formed | atom | proton affinity (kcal/mol) |
| --- | --- | --- |
| c1[nH]c2c([nH+]1)CCOC2 | N | 229.5 |
| c1nc2c([nH]1)C[OH+]CC2 | O | 193.5 |

OOCC=CB(O)O:

| ion formed | atom | proton affinity (kcal/mol) |
| --- | --- | --- |
| OOCC=CB(O)[OH2+] | O | 186.1 |
| O[OH+]CC=CB(O)O | O | 178.8 |
| OB(O)C=CCO[OH2+] | O | 174.3 |